Computed conformers (isolated molecules, atoms numbered as in the SMILES, hydrogens last, ±0.004 eV)

**C#C[C@]1(F)C[C@H](NS(=O)(=O)[C@]23CC[C@H]2SCN3)OCCS1**

conformer	shape	relative energy (eV)
1	C5-C6-N7-S8 158°; C6-N7-S8-O9 13°; N7-S8-C11-C12 -62°	0.000
2	C5-C6-N7-S8 162°; C6-N7-S8-O9 -4°; N7-S8-C11-C12 58°	0.083
3	C5-C6-N7-S8 160°; C6-N7-S8-O9 135°; N7-S8-C11-C12 49°	0.174

**C=C[C@H](C)OC/C=C/Oc1ccccc1**

conformer	shape	relative energy (eV)
1	C1-C2-C3-C4 -117°; C2-C3-O5-C6 -69°; C3-O5-C6-C7 -69°; O5-C6-C7-C8 120°; C7-C8-O9-C10 151°	0.000
2	C1-C2-C3-C4 -118°; C2-C3-O5-C6 -66°; C3-O5-C6-C7 -67°; O5-C6-C7-C8 118°; C7-C8-O9-C10 0°	0.025
3	C1-C2-C3-C4 -119°; C2-C3-O5-C6 -70°; C3-O5-C6-C7 -175°; O5-C6-C7-C8 -120°; C7-C8-O9-C10 -152°	0.037
4	C1-C2-C3-C4 -119°; C2-C3-O5-C6 -67°; C3-O5-C6-C7 -175°; O5-C6-C7-C8 5°; C7-C8-O9-C10 152°	0.042
5	C1-C2-C3-C4 109°; C2-C3-O5-C6 -80°; C3-O5-C6-C7 -74°; O5-C6-C7-C8 115°; C7-C8-O9-C10 -155°	0.048

**N#CCNC1CCCCC1**

conformer	shape	relative energy (eV)
1	C2-C3-N4-C5 56°; C3-N4-C5-C6 72°; N4 on C5 equatorial	0.000
2	C2-C3-N4-C5 -53°; C3-N4-C5-C6 -66°; N4 on C5 axial	0.039
3	C2-C3-N4-C5 -78°; C3-N4-C5-C6 -171°; N4 on C5 equatorial	0.075
4	C2-C3-N4-C5 -172°; C3-N4-C5-C6 -72°; N4 on C5 equatorial	0.082
5	C2-C3-N4-C5 -171°; C3-N4-C5-C6 -72°; N4 on C5 axial	0.113

**C=CC[C@H]1CN1**

conformer	shape	relative energy (eV)
1	C1-C2-C3-C4 -121°; C2-C3-C4-C5 -148°	0.000
2	C1-C2-C3-C4 118°; C2-C3-C4-C5 86°	0.014
3	C1-C2-C3-C4 -4°; C2-C3-C4-C5 88°	0.026
4	C1-C2-C3-C4 6°; C2-C3-C4-C5 -146°	0.028
5	C1-C2-C3-C4 -116°; C2-C3-C4-C5 88°	0.029

**O=CNC(=S)NCCO**

conformer	shape	relative energy (eV)
1	O1-C2-N3-C4 0°; C2-N3-C4-S5 -179°; N3-C4-N6-C7 179°; C4-N6-C7-C8 86°; N6-C7-C8-O9 63°; hydrogen bond N6-H···O1 1.88 Å	0.000
2	O1-C2-N3-C4 -1°; C2-N3-C4-S5 -180°; N3-C4-N6-C7 178°; C4-N6-C7-C8 163°; N6-C7-C8-O9 58°; hydrogen bond N6-H···O1 1.91 Å	0.014
3	O1-C2-N3-C4 0°; C2-N3-C4-S5 180°; N3-C4-N6-C7 180°; C4-N6-C7-C8 -84°; N6-C7-C8-O9 178°; hydrogen bond N6-H···O1 1.88 Å	0.028
4	O1-C2-N3-C4 0°; C2-N3-C4-S5 -180°; N3-C4-N6-C7 -177°; C4-N6-C7-C8 87°; N6-C7-C8-O9 61°; hydrogen bond N6-H···O1 1.88 Å	0.033
5	O1-C2-N3-C4 -1°; C2-N3-C4-S5 -179°; N3-C4-N6-C7 -179°; C4-N6-C7-C8 -162°; N6-C7-C8-O9 -176°; hydrogen bond N6-H···O1 1.87 Å	0.102

**CCO[C@H]1CC[C@H](B(O)O)C1**

conformer	shape	relative energy (eV)
1	C1-C2-O3-C4 -178°; C2-O3-C4-C5 166°; C6-C7-B8-O9 11°; C7-B8-O9-H23 0°; C7-B8-O10-H24 1°	0.000
2	C1-C2-O3-C4 -178°; C2-O3-C4-C5 167°; C6-C7-B8-O9 -68°; C7-B8-O9-H23 178°; C7-B8-O10-H24 -179°	0.030
3	C1-C2-O3-C4 179°; C2-O3-C4-C5 75°; C6-C7-B8-O9 130°; C7-B8-O9-H23 179°; C7-B8-O10-H24 -178°	0.033
4	C1-C2-O3-C4 -178°; C2-O3-C4-C5 166°; C6-C7-B8-O9 -127°; C7-B8-O9-H23 180°; C7-B8-O10-H24 179°	0.046